Calculated conformers (gas phase, atoms numbered as in the SMILES, hydrogens last, machine-learned potential, ±0.004 eV):

**CC#CC[C@H](CC=O)C(=O)O**

| conformer | shape | ΔE (eV) |
| --- | --- | --- |
| 1 | C3-C4-C5-C6 -62°; C4-C5-C6-C7 174°; C5-C6-C7-O8 -2°; C4-C5-C9-O10 96°; C5-C9-O11-H21 178° | 0.000 |
| 2 | C3-C4-C5-C6 63°; C4-C5-C6-C7 72°; C5-C6-C7-O8 5°; C4-C5-C9-O10 129°; C5-C9-O11-H21 -180° | 0.001 |
| 3 | C3-C4-C5-C6 -62°; C4-C5-C6-C7 160°; C5-C6-C7-O8 8°; C4-C5-C9-O10 13°; C5-C9-O11-H21 -3°; hydrogen bond O11-H···O8 1.84 Å | 0.043 |
| 4 | C3-C4-C5-C6 -61°; C4-C5-C6-C7 176°; C5-C6-C7-O8 -1°; C4-C5-C9-O10 -78°; C5-C9-O11-H21 -179° | 0.056 |
| 5 | C3-C4-C5-C6 60°; C4-C5-C6-C7 170°; C5-C6-C7-O8 -6°; C4-C5-C9-O10 -65°; C5-C9-O11-H21 -179° | 0.066 |

**CC#CC[C@H](CC=O)C(C)C**

| conformer | shape | ΔE (eV) |
| --- | --- | --- |
| 1 | C3-C4-C5-C6 -65°; C4-C5-C6-C7 163°; C5-C6-C7-O8 -6°; C4-C5-C9-C10 51° | 0.000 |
| 2 | C3-C4-C5-C6 -176°; C4-C5-C6-C7 73°; C5-C6-C7-O8 4°; C4-C5-C9-C10 -166° | 0.004 |
| 3 | C3-C4-C5-C6 -174°; C4-C5-C6-C7 71°; C5-C6-C7-O8 -118°; C4-C5-C9-C10 -165° | 0.019 |
| 4 | C3-C4-C5-C6 67°; C4-C5-C6-C7 62°; C5-C6-C7-O8 -130°; C4-C5-C9-C10 -51° | 0.026 |
| 5 | C3-C4-C5-C6 75°; C4-C5-C6-C7 -77°; C5-C6-C7-O8 -110°; C4-C5-C9-C10 -53° | 0.043 |

**CC#CC[C@H](CC=O)[C@H]1CO1**

| conformer | shape | ΔE (eV) |
| --- | --- | --- |
| 1 | C3-C4-C5-C6 56°; C4-C5-C6-C7 69°; C5-C6-C7-O8 5°; C4-C5-C9-C10 -143° | 0.000 |
| 2 | C3-C4-C5-C6 57°; C4-C5-C6-C7 163°; C5-C6-C7-O8 -8°; C4-C5-C9-C10 -138° | 0.004 |
| 3 | C3-C4-C5-C6 -57°; C4-C5-C6-C7 166°; C5-C6-C7-O8 -4°; C4-C5-C9-C10 -14° | 0.030 |
| 4 | C3-C4-C5-C6 -57°; C4-C5-C6-C7 -64°; C5-C6-C7-O8 -4°; C4-C5-C9-C10 -146° | 0.032 |
| 5 | C3-C4-C5-C6 58°; C4-C5-C6-C7 171°; C5-C6-C7-O8 117°; C4-C5-C9-C10 -142° | 0.048 |

**CC#CC[C@H](CC=O)[C@@H]1CO1**

| conformer | shape | ΔE (eV) |
| --- | --- | --- |
| 1 | C3-C4-C5-C6 60°; C4-C5-C6-C7 69°; C5-C6-C7-O8 4°; C4-C5-C9-C10 -97° | 0.000 |
| 2 | C3-C4-C5-C6 -178°; C4-C5-C6-C7 71°; C5-C6-C7-O8 3°; C4-C5-C9-C10 -99° | 0.032 |
| 3 | C3-C4-C5-C6 -170°; C4-C5-C6-C7 -61°; C5-C6-C7-O8 -1°; C4-C5-C9-C10 -97° | 0.055 |
| 4 | C3-C4-C5-C6 62°; C4-C5-C6-C7 67°; C5-C6-C7-O8 -124°; C4-C5-C9-C10 -95° | 0.077 |
| 5 | C3-C4-C5-C6 -62°; C4-C5-C6-C7 174°; C5-C6-C7-O8 134°; C4-C5-C9-C10 -93° | 0.082 |

**CC#CC[C@H](CC=O)COC**

| conformer | shape | ΔE (eV) |
| --- | --- | --- |
| 1 | C3-C4-C5-C6 -176°; C4-C5-C6-C7 167°; C5-C6-C7-O8 -5°; C4-C5-C9-O10 64°; C5-C9-O10-C11 -177° | 0.000 |
| 2 | C3-C4-C5-C6 -175°; C4-C5-C6-C7 72°; C5-C6-C7-O8 4°; C4-C5-C9-O10 65°; C5-C9-O10-C11 -176° | 0.008 |
| 3 | C3-C4-C5-C6 -62°; C4-C5-C6-C7 172°; C5-C6-C7-O8 139°; C4-C5-C9-O10 -174°; C5-C9-O10-C11 -172° | 0.030 |
| 4 | C3-C4-C5-C6 -63°; C4-C5-C6-C7 167°; C5-C6-C7-O8 120°; C4-C5-C9-O10 -62°; C5-C9-O10-C11 -179° | 0.037 |
| 5 | C3-C4-C5-C6 59°; C4-C5-C6-C7 169°; C5-C6-C7-O8 122°; C4-C5-C9-O10 -61°; C5-C9-O10-C11 177° | 0.042 |

**CC#CC[C@H](CC=O)N(C)C**

| conformer | shape | ΔE (eV) |
| --- | --- | --- |
| 1 | C3-C4-C5-C6 -58°; C4-C5-C6-C7 81°; C5-C6-C7-O8 -147°; C4-C5-N9-C10 60° | 0.000 |
| 2 | C3-C4-C5-C6 43°; C4-C5-C6-C7 67°; C5-C6-C7-O8 7°; C4-C5-N9-C10 -161° | 0.010 |
| 3 | C3-C4-C5-C6 -55°; C4-C5-C6-C7 -77°; C5-C6-C7-O8 -129°; C4-C5-N9-C10 -178° | 0.012 |
| 4 | C3-C4-C5-C6 -67°; C4-C5-C6-C7 173°; C5-C6-C7-O8 -110°; C4-C5-N9-C10 -76° | 0.022 |
| 5 | C3-C4-C5-C6 64°; C4-C5-C6-C7 72°; C5-C6-C7-O8 3°; C4-C5-N9-C10 -43° | 0.026 |